A distorted molecule: calculated positions (Å), relaxed positions (Å), forces (meV/Å, ±9) and work on the way back, half of force times distance (meV); atoms in the order of the SMILES, hydrogens last

# N#CCNC(=O)N[N+](=O)[O-]

N1: at (-0.850, -2.271, 2.688); relaxed (-0.840, -2.202, 2.647); force (-1617, 8798, -6262); work (424)
C2: at (-1.059, -1.202, 1.947); relaxed (-1.102, -1.249, 2.047); force (2398, -11551, 8201); work (630)
C3: at (-1.432, -0.034, 1.295); relaxed (-1.446, -0.051, 1.264); force (450, -1072, -3282); work (57)
N4: at (-0.747, 0.112, 0.038); relaxed (-0.658, 0.071, 0.062); force (3106, 2522, 300); work (90)
C5: at (0.476, 0.805, 0.186); relaxed (0.509, 0.742, 0.118); force (-1529, -3813, -6044); work (300)
O6: at (0.914, 1.373, 1.077); relaxed (0.920, 1.369, 1.067); force (1227, 2627, 4450); work (-24)
N7: at (1.339, 0.763, -1.023); relaxed (1.298, 0.771, -1.059); force (-2257, -1143, 295); work (36)
N8: at (1.206, -0.134, -2.121); relaxed (1.250, -0.072, -2.148); force (4594, 3061, -402); work (201)
O9: at (2.275, 0.022, -2.845); relaxed (2.227, -0.044, -2.863); force (-3389, -1556, 1127); work (123)
O10: at (0.221, -0.799, -2.298); relaxed (0.243, -0.742, -2.320); force (207, -157, -248); work (1)
H11: at (-2.416, -0.107, 1.040); relaxed (-2.500, -0.094, 1.001); force (-3039, -59, -259); work (132)
H12: at (-1.282, 0.764, 1.889); relaxed (-1.274, 0.829, 1.879); force (585, 2892, 1822); work (87)
H13: at (-0.796, -0.448, -0.804); relaxed (-0.840, -0.503, -0.746); force (-494, -312, 433); work (32)
H14: at (2.283, 1.124, -0.936); relaxed (2.215, 1.177, -0.946); force (-242, -237, -133); work (3)

Sum of the work: 2092 meV. Energy above the relaxed shape: 2261 meV